Effects of one substituent (calculated, gas phase, 298.15 K, from a machine-learned potential, ±0.5 kcal/mol)

Bond dissociation enthalpy

substituent	molecule	product	bond dissociation enthalpy (kcal/mol)
methylsulfonyl	CS(=O)(=O)CC(=O)Cc1ccc(N)cc1	CS(=O)(=O)CC(=O)[CH]c1ccc(N)cc1 + [H]	81.0
2-thienyl	Nc1ccc(CC(=O)Cc2cccs2)cc1	Nc1ccc([CH]C(=O)Cc2cccs2)cc1 + [H]	81.9
phenyl	Nc1ccc(CC(=O)Cc2ccccc2)cc1	Nc1ccc([CH]C(=O)Cc2ccccc2)cc1 + [H]	82.4
4-fluorophenyl	Nc1ccc(CC(=O)Cc2ccc(F)cc2)cc1	Nc1ccc([CH]C(=O)Cc2ccc(F)cc2)cc1 + [H]	82.5
4-pyridyl	Nc1ccc(CC(=O)Cc2ccncc2)cc1	Nc1ccc([CH]C(=O)Cc2ccncc2)cc1 + [H]	82.8

Deprotonation enthalpy

substituent	molecule	product	deprotonation enthalpy (kcal/mol)
nitro	NCSC[N+](=O)[O-]	NCS[CH-][N+](=O)[O-]	342.7
formyl	NCSCC=O	NCS[CH-]C=O	348.4
methylsulfonyl	CS(=O)(=O)CSCN	CS(=O)(=O)[CH-]SCN	350.7
methoxycarbonyl	COC(=O)CSCN	COC(=O)[CH-]SCN	355.4
carbamoyl	NCSCC(N)=O	NCS[CH-]C(N)=O	359.8

substituent	molecule	product	deprotonation enthalpy (kcal/mol)
methylsulfonyl	CS(=O)(=O)CC(=O)CF	CS(=O)(=O)[CH-]C(=O)CF	335.1
phenyl	O=C(CF)Cc1ccccc1	O=C([CH-]c1ccccc1)CF	343.4
chloro	O=C(CF)CCl	O=C([CH-]Cl)CF	348.7
methoxy	COCC(=O)CF	CO[CH-]C(=O)CF	357.3
methyl	CCC(=O)CF	C[CH-]C(=O)CF	361.1